**Computed electron affinities of radicals (gas phase, 298.15 K, machine-learned potential, ±0.4 kcal/mol)**

{"radical": "CCC1=NC=N[N]1", "anion": "CCc1ncn[n-]1", "electron_affinity_kcal_per_mol": 74.2}